Reaction enthalpies from bond strengths (computed, isolated molecules, 298.15 K, bond dissociation enthalpies in kJ/mol, ±3 kJ/mol)

NC(=O)CC=Cc1cccc(C(N)=O)c1 + F (hydrogen fluoride) → NF + NC(=O)c1cccc(C=CCC=O)c1: ΔH 324 kJ/mol
  broken: N-C in NC(=O)CC=Cc1cccc(C(N)=O)c1 425, F-H in F (hydrogen fluoride) 570
  formed: N-F in NF 292, C-H in NC(=O)c1cccc(C=CCC=O)c1 379

NC(=O)CC=Cc1cccc(O)c1 + Cl (hydrogen chloride) → NC(=O)CC=Cc1cccc(Cl)c1 + O (water): ΔH -3 kJ/mol
  broken: C-O in NC(=O)CC=Cc1cccc(O)c1 467, Cl-H in Cl (hydrogen chloride) 431
  formed: C-Cl in NC(=O)CC=Cc1cccc(Cl)c1 405, O-H in O (water) 496